# Geometry, calculated (gas phase, Å, at the energy minimum)

26
C9H13NO3
H 0.57 -1.40 0.90
H 1.27 -1.18 -3.24
C -0.71 0.38 -2.20
C 1.30 -1.11 -2.16
C -2.49 0.05 3.03
C 2.16 0.29 0.35
H -0.73 0.34 -3.29
H -3.03 0.01 3.96
H -0.77 -1.41 3.26
H -3.53 1.59 1.79
C -1.31 -0.69 2.67
H 0.73 -1.94 -1.74
H -1.14 1.34 -1.89
N -0.04 -0.70 0.49
O 2.88 1.34 -0.08
H 3.78 1.22 0.27
C 0.74 0.34 -0.16
H -1.35 -0.41 -1.81
H 0.32 1.32 0.10
O 2.62 -0.58 1.04
C 0.71 0.21 -1.70
C -1.00 -0.30 1.41
H 2.34 -1.23 -1.85
H 1.33 1.03 -2.08
C -2.77 0.85 1.98
O -1.87 0.64 0.96

Structure: CC(C)[C@@H](Nc1ccco1)C(=O)O

27
C11H14N2
H -3.79 0.45 0.65
H -1.21 1.65 3.11
C 1.85 -2.44 -0.73
H 3.48 -0.94 -3.35
N -0.83 -0.51 0.98
C 2.24 -1.46 -1.68
C -2.05 1.66 1.12
C 0.20 -0.98 0.18
C -1.44 2.38 2.33
C 0.59 -0.01 -0.75
H -2.28 2.41 0.36
C -3.34 0.94 1.51
H -0.25 1.94 -0.98
H -2.15 3.10 2.74
H 4.27 -1.96 -2.15
H 1.88 0.53 -2.40
H -4.05 1.64 1.93
H -3.12 0.17 2.25
N -0.23 1.06 -0.49
C 3.33 -1.77 -2.66
C -1.06 0.71 0.55
C 0.85 -2.22 0.19
H 3.09 -2.65 -3.24
H 0.56 -2.98 0.91
H 2.36 -3.39 -0.75
H -0.52 2.90 2.07
C 1.60 -0.22 -1.69

Structure: Cc1ccc2nc(C(C)C)[nH]c2c1

23
C8H12N2O
C 0.43 -0.83 -2.51
H 1.20 -0.19 2.25
O 1.09 -3.06 -2.90
H -0.17 1.12 -1.87
H 0.45 -0.62 -3.57
H 1.80 1.21 1.35
H 0.68 1.45 2.70
H 0.21 2.54 -0.13
C 0.09 -0.26 -0.22
C -0.27 0.69 0.92
H -1.72 0.76 2.52
C 0.93 0.79 1.87
C -0.62 2.08 0.40
N 0.74 -2.41 -0.75
H -1.49 2.06 -0.26
C 0.75 -2.09 -2.03
H -1.23 -0.88 2.06
H -0.87 2.72 1.25
N 0.41 -1.49 0.16
C -1.46 0.11 1.68
H -2.33 0.03 1.03
C 0.09 0.11 -1.57
H 1.27 -3.85 -2.37

Structure: CC(C)(C)c1ccc(O)nn1